## Bond lengths and angles of O=C(NCc1ccccc1)NOc1ccccc1 (computed, gas phase, atoms numbered as in the SMILES, hydrogens last)

bond,length (Å)
O1=C2,1.216
C2-N3,1.350
N3-C4,1.453
C4-C5,1.507
C5:C6,1.397
C6:C7,1.388
C7:C8,1.393
C8:C9,1.389
C9:C10,1.393
C2-N11,1.410
N11-O12,1.410
O12-C13,1.386
C13:C14,1.391
C14:C15,1.388
C15:C16,1.392
C16:C17,1.388
C17:C18,1.393
C10:C5,1.391
C18:C13,1.386
N3-H19,1.005
C4-H20,1.089
C4-H21,1.088
C6-H22,1.082
C7-H23,1.081
C8-H24,1.081
C9-H25,1.081
C10-H26,1.083
N11-H27,1.011
C14-H28,1.080
C15-H29,1.081
C16-H30,1.080
C17-H31,1.081
C18-H32,1.078

angle,value (degrees)
O1-C2-N3,126.0
O1-C2-N11,118.9
N3-C2-N11,115.0
C2-N3-C4,120.6
N3-C4-C5,113.1
C4-C5-C6,120.0
C4-C5-C10,120.8
C6-C5-C10,119.2
C5-C6-C7,120.2
C6-C7-C8,120.2
C7-C8-C9,119.8
C8-C9-C10,119.9
C9-C10-C5,120.6
C2-N11-O12,114.2